Reaction enthalpies from bond strengths (computed, isolated molecules, 298.15 K, bond dissociation enthalpies in kJ/mol, from a machine-learned potential, ±3 kJ/mol)

N#CC1CC(Cc2ccccc2)C(=O)O1 + water, O -> N#CO + O=C1OCCC1Cc1ccccc1: ΔH 71.6 kJ/mol
  broken: C-C in N#CC1CC(Cc2ccccc2)C(=O)O1 474.1, O-H in water, O 496.4
  formed: C-O in N#CO 491.9, C-H in O=C1OCCC1Cc1ccccc1 407.0